Geometry (computed, gas phase, Å, at the energy minimum)

C1CC[C@H]2COCCCO[C@H]2NC1, C10H19NO2:

32
C1CC[C@H]2COCCCO[C@H]2NC1 C10H19NO2
C 2.643 -1.839 -0.024
C 2.918 -0.369 -0.370
C 1.680 0.514 -0.495
C 0.663 0.430 0.644
C -0.096 1.757 0.666
O -1.292 1.659 1.418
C -2.459 2.066 0.730
C -2.727 1.327 -0.579
C -2.468 -0.174 -0.542
O -1.100 -0.509 -0.710
C -0.344 -0.710 0.498
N 0.252 -2.011 0.549
C 1.272 -2.354 -0.443
H 2.717 -1.992 1.053
H 3.415 -2.458 -0.484
H 3.457 -0.314 -1.318
H 3.586 0.053 0.383
H 1.151 0.299 -1.426
H 2.018 1.552 -0.578
H 1.172 0.288 1.601
H 0.540 2.533 1.101
H -0.315 2.047 -0.363
H -2.433 3.146 0.542
H -3.271 1.872 1.431
H -3.778 1.497 -0.831
H -2.144 1.744 -1.401
H -2.995 -0.644 -1.373
H -2.852 -0.608 0.388
H -1.039 -0.653 1.335
H -0.489 -2.697 0.527
H 1.010 -2.010 -1.450
H 1.307 -3.443 -0.479

Rotational constants (GHz): 1.548, 0.568, 0.481

C1CC[C@H]2COCCCO[C@@H]2NC1, C10H19NO2:

32
C1CC[C@H]2COCCCO[C@@H]2NC1 C10H19NO2
C -0.256 -3.036 -0.210
C -1.635 -2.393 -0.099
C -1.761 -1.000 -0.716
C -0.574 -0.030 -0.577
C -1.154 1.365 -0.836
O -0.243 2.345 -1.293
C 0.237 3.264 -0.325
C 1.673 2.955 0.070
C 1.843 1.471 0.310
O 0.792 1.034 1.175
C 0.147 -0.154 0.775
N 1.155 -1.209 0.742
C 0.683 -2.581 0.894
H -0.362 -4.119 -0.121
H 0.193 -2.837 -1.186
H -1.905 -2.356 0.960
H -2.381 -3.033 -0.573
H -2.648 -0.521 -0.289
H -1.963 -1.102 -1.784
H 0.154 -0.245 -1.361
H -1.674 1.718 0.062
H -1.899 1.265 -1.629
H -0.403 3.236 0.558
H 0.171 4.261 -0.762
H 2.360 3.262 -0.720
H 1.923 3.525 0.967
H 1.800 0.935 -0.635
H 2.808 1.255 0.773
H -0.602 -0.316 1.565
H 1.785 -1.011 1.511
H 0.165 -2.733 1.854
H 1.570 -3.215 0.903

Rotational constants (GHz): 1.524, 0.575, 0.453

C[Si](C)(C)c1nsc(N)c1NN, C6H14N4SSi:

26
C[Si](C)(C)c1nsc(N)c1NN C6H14N4SSi
C -0.433 -2.968 0.926
Si 0.355 -1.299 0.715
C 1.864 -1.399 -0.382
C 0.835 -0.579 2.373
C -0.916 -0.163 -0.092
N -2.136 -0.651 -0.294
S -3.096 0.507 -1.001
C -1.893 1.719 -1.021
N -2.023 2.994 -1.536
C -0.735 1.193 -0.491
N 0.439 1.986 -0.414
N 1.299 1.900 -1.565
H -0.740 -3.373 -0.038
H -1.323 -2.897 1.550
H 0.262 -3.669 1.390
H 2.356 -0.431 -0.492
H 1.604 -1.763 -1.377
H 2.594 -2.091 0.043
H 1.324 0.392 2.278
H -0.042 -0.451 3.008
H 1.531 -1.243 2.889
H -1.330 3.614 -1.139
H -2.951 3.383 -1.491
H 1.000 1.737 0.388
H 0.951 2.568 -2.241
H 1.202 0.981 -1.988

Rotational constants (GHz): 1.013, 0.554, 0.416